Reaction enthalpies from bond strengths, computed (gas phase, 298.15 K, bond dissociation enthalpies in kcal/mol, machine-learned potential, ±0.5 kcal/mol)

CSc1cnc(S)nc1 + ClCl (chlorine) -> Cl (hydrogen chloride) + Sc1ncc(SCCl)cn1
Broken: H-C in CSc1cnc(S)nc1 94.3, Cl-Cl in ClCl (chlorine) 57.8
Formed: H-Cl in Cl (hydrogen chloride) 103.0, C-Cl in Sc1ncc(SCCl)cn1 76.2
ΔH = 152.1 - 179.2 = -27.1 kcal/mol